**Conformers, computed (isolated molecules, atoms numbered as in the SMILES, hydrogens last, machine-learned potential, ±0.004 eV)**

**O=C(N[C@H]1C[C@@](/C=N\O)(/C=N/C2CCC2)C1)n1cncn1**

conformer: shape | relative energy (eV)
- 1: O1-C2-N3-C4 -1°; C2-N3-C4-C5 137°; C5-C6-C7-N8 -160°; C7-N8-O9-H27 179°; C5-C6-C10-N11 2° | 0.000
- 2: O1-C2-N3-C4 1°; C2-N3-C4-C5 126°; C5-C6-C7-N8 63°; C7-N8-O9-H27 -179°; C5-C6-C10-N11 95° | 0.000
- 3: O1-C2-N3-C4 2°; C2-N3-C4-C5 123°; C5-C6-C7-N8 67°; C7-N8-O9-H27 -179°; C5-C6-C10-N11 59° | 0.001
- 4: O1-C2-N3-C4 -2°; C2-N3-C4-C5 138°; C5-C6-C7-N8 72°; C7-N8-O9-H27 -180°; C5-C6-C10-N11 40° | 0.015
- 5: O1-C2-N3-C4 -1°; C2-N3-C4-C5 131°; C5-C6-C7-N8 -163°; C7-N8-O9-H27 179°; C5-C6-C10-N11 33° | 0.017

**O=C(N[C@@H]1C[C@@H](CO)NCC[C@@]1(CCO)[N+](=O)[O-])c1cnco1**

- 1: O1-C2-N3-C4 -1°; C2-N3-C4-C5 -127°; C5-C6-C7-O8 -177°; C6-C7-O8-H31 76°; C11-C12-C13-C14 64°; hydrogen bond N3-H···N9 2.18 Å | 0.000
- 2: O1-C2-N3-C4 -3°; C2-N3-C4-C5 -126°; C5-C6-C7-O8 -59°; C6-C7-O8-H31 176°; C11-C12-C13-C14 58°; hydrogen bond N3-H···N9 2.18 Å | 0.108
- 3: O1-C2-N3-C4 -3°; C2-N3-C4-C5 -126°; C5-C6-C7-O8 -61°; C6-C7-O8-H31 78°; C11-C12-C13-C14 58°; hydrogen bond N3-H···N9 2.18 Å | 0.120
- 4: O1-C2-N3-C4 0°; C2-N3-C4-C5 -77°; C5-C6-C7-O8 -175°; C6-C7-O8-H31 -37°; C11-C12-C13-C14 -170°; hydrogen bond N3-H···O15 1.87 Å; hydrogen bond O8-H···N9 2.24 Å; hydrogen bond O15-H···O17 2.06 Å | 0.192
- 5: O1-C2-N3-C4 -1°; C2-N3-C4-C5 -130°; C5-C6-C7-O8 63°; C6-C7-O8-H31 -175°; C11-C12-C13-C14 61°; hydrogen bond N3-H···N9 2.17 Å | 0.199

**O=C(N[C@@H]1C[C@@H](CO)NCC[C@]1(CCO)[N+](=O)[O-])c1cnco1**

- 1: O1-C2-N3-C4 -4°; C2-N3-C4-C5 -126°; C5-C6-C7-O8 -177°; C6-C7-O8-H31 -41°; C11-C12-C13-C14 53°; hydrogen bond O8-H···N9 2.22 Å; hydrogen bond O15-H···O1 1.92 Å | 0.000
- 2: O1-C2-N3-C4 -6°; C2-N3-C4-C5 -77°; C5-C6-C7-O8 -52°; C6-C7-O8-H31 93°; C11-C12-C13-C14 72°; hydrogen bond N3-H···O17 2.11 Å; hydrogen bond O8-H···O1 1.97 Å | 0.135
- 3: O1-C2-N3-C4 -2°; C2-N3-C4-C5 -79°; C5-C6-C7-O8 69°; C6-C7-O8-H31 -78°; C11-C12-C13-C14 -177°; hydrogen bond N3-H···O18 2.14 Å; hydrogen bond O8-H···O1 1.88 Å | 0.168
- 4: O1-C2-N3-C4 -2°; C2-N3-C4-C5 -131°; C5-C6-C7-O8 71°; C6-C7-O8-H31 72°; C11-C12-C13-C14 -49° | 0.192
- 5: O1-C2-N3-C4 6°; C2-N3-C4-C5 -129°; C5-C6-C7-O8 -175°; C6-C7-O8-H31 -174°; C11-C12-C13-C14 -53°; hydrogen bond N9-H···O8 2.28 Å | 0.279

**O=C(N[C@@H]1C[C@H](CO)NCC[C@@]1(CCO)[N+](=O)[O-])c1cnco1**

- 1: O1-C2-N3-C4 -3°; C2-N3-C4-C5 -127°; C5-C6-C7-O8 -179°; C6-C7-O8-H31 -79°; C11-C12-C13-C14 169°; hydrogen bond N3-H···N9 2.11 Å; hydrogen bond O15-H···O18 2.12 Å | 0.000
- 2: O1-C2-N3-C4 -8°; C2-N3-C4-C5 -100°; C5-C6-C7-O8 178°; C6-C7-O8-H31 41°; C11-C12-C13-C14 177°; hydrogen bond N3-H···O15 1.96 Å; hydrogen bond O8-H···N9 2.20 Å | 0.020
- 3: O1-C2-N3-C4 6°; C2-N3-C4-C5 -80°; C5-C6-C7-O8 -178°; C6-C7-O8-H31 176°; C11-C12-C13-C14 60°; hydrogen bond N9-H···O8 2.21 Å | 0.124
- 4: O1-C2-N3-C4 13°; C2-N3-C4-C5 -72°; C5-C6-C7-O8 58°; C6-C7-O8-H31 49°; C11-C12-C13-C14 47°; hydrogen bond N3-H···O17 2.21 Å | 0.194
- 5: O1-C2-N3-C4 -1°; C2-N3-C4-C5 42°; C5-C6-C7-O8 56°; C6-C7-O8-H31 66°; C11-C12-C13-C14 50°; hydrogen bond O15-H···O18 2.09 Å | 0.295